# Enthalpies of isomers, calculated (gas phase, 298.15 K)

## C18H26N2O2 (±1.3 kJ/mol)

| isomer | enthalpy above the lowest of these (kJ/mol) |
| --- | --- |
| O[C@H](c1ccc2c(n1)CCCCC2)[C@H]1CO[C@H]2CCN[C@@H]2C1 | 17.0 |
| O[C@H](c1ccc2c(n1)CCCCC2)[C@H]1CO[C@@H]2CCN[C@@H]2C1 | 11.7 |
| O[C@H](c1ccc2c(n1)CCCCC2)[C@H]1CO[C@@H]2CCN[C@H]2C1 | 9.7 |
| O[C@H](c1ccc2c(n1)CCCCC2)[C@H]1CO[C@H]2CCN[C@H]2C1 | 0.0 |

## C13H22O2 (±1 kJ/mol)

| isomer | enthalpy above the lowest of these (kJ/mol) |
| --- | --- |
| C(=C/[C@H]1CCCOC1)/[C@@H]1CCCOCC1 | 8.3 |
| C(=C\[C@H]1CCCOC1)/[C@H]1CCCOCC1 | 3.4 |
| C(=C\[C@H]1CCCOC1)/[C@@H]1CCCOCC1 | 0.0 |

## C20H16N2 (±4 kJ/mol)

| isomer | enthalpy above the lowest of these (kJ/mol) |
| --- | --- |
| CN(c1ccccc1)c1cccc(C#Cc2ccccc2)n1 | 109.3 |
| N#Cc1cccc(Cc2ccccc2/C=C\c2cc[nH]c2)c1 | 0.0 |

## C8H15NOSi (±0.9 kJ/mol)

| isomer | enthalpy above the lowest of these (kJ/mol) |
| --- | --- |
| C[Si](C)(C)CO/C=C\CC#N | 3.1 |
| C[Si](C)(C)CO/C=C/CC#N | 0.0 |

## C4H6O2 (±0.7 kJ/mol)

| isomer | enthalpy above the lowest of these (kJ/mol) |
| --- | --- |
| CO/C=C\C=O | 16.1 |
| CO/C=C/C=O | 0.0 |

## C5H8O4 (±0.8 kJ/mol)

| isomer | enthalpy above the lowest of these (kJ/mol) |
| --- | --- |
| O=C(O)[C@H]1CO[C@H](O)C1 | 1.2 |
| O=C(O)[C@H]1CO[C@@H](O)C1 | 0.0 |

## C13H25NO3Si (±3 kJ/mol)

| isomer | enthalpy above the lowest of these (kJ/mol) |
| --- | --- |
| C[Si](C)(C)[C@H]1CC[C@H](/C=N\O)[C@@H]2CCOC[C@H]2O1 | 347.0 |
| C[C@]1(CN)CO[C@H]2O[C@H]([Si](C)(C)C)[C@@H](C=O)C[C@H]21 | 197.5 |
| CC[Si](C)(C)N1C[C@H](C(=O)O)[C@H]2OCCCC[C@H]21 | 54.4 |
| CC(=O)N[C@H]1CC[C@@H](C(=O)O)[C@@H]([Si](C)(C)C)CC1 | 0.0 |

## C12H16N2O2 (±1.1 kJ/mol)

| isomer | enthalpy above the lowest of these (kJ/mol) |
| --- | --- |
| CN(C)[C@H]1CC[C@H]1c1ccc([N+](=O)[O-])cc1 | 10.8 |
| CN(C)[C@H]1CC[C@@H]1c1ccc([N+](=O)[O-])cc1 | 0.0 |